**Reaction enthalpies from bond strengths (calculated, gas phase, 298.15 K, bond dissociation enthalpies in kJ/mol, ±2 kJ/mol)**

Cc1cnc(C)nn1 + C -> CC + Cc1cncnn1; broken C-C in Cc1cnc(C)nn1 437.7, C-H in C 438.0; formed C-C in CC 376.5, C-H in Cc1cncnn1 462.4; ΔH 875.7 - 838.9 = 36.8 kJ/mol